Reaction energies (calculated, isolated molecules, 298.15 K, ±0.7 kcal/mol)

| reaction | type | heat of reaction (kcal/mol) | ΔG (kcal/mol) |
| --- | --- | --- | --- |
| COC(=O)c1cncc(C(N)=O)c1 + O (water) → CO (methanol) + NC(=O)c1cncc(C(=O)O)c1 | hydrolysis of the C(=O)-O bond | 5.3 | 4.0 |
| COC(=O)c1cncc(C(N)=O)c1 + ClCl (chlorine) → NC(=O)c1cncc(C(=O)OCCl)c1 + Cl (hydrogen chloride) | chlorination of a saturated carbon | -27.6 | -26.8 |
| COC(=O)c1cncc(C(N)=O)c1 + C (methane) → COC(=O)c1cncc(C)c1 + NC=O (formamide) | exchange of groups with methane | 6.8 | 3.6 |
| COC(=O)c1cncc(C(N)=O)c1 + C (methane) → COC=O (methyl formate) + Cc1cncc(C(N)=O)c1 | exchange of groups with methane | 8.2 | 5.3 |
| CC(=O)NC1CCS1 + ClCl (chlorine) → CC(=O)NC1SCC1Cl + Cl (hydrogen chloride) | chlorination of a saturated carbon | -29.7 | -28.4 |
| CC(=O)NC1CCS1 + O (water) → CC(=O)O (acetic acid) + NC1CCS1 | hydrolysis of the C(=O)-N bond | 2.7 | 1.9 |
| CC(=O)NC1CCS1 + OO (hydrogen peroxide) → CC(=O)NC1CCS1=O + O (water) | oxidation of the sulfur atom with hydrogen peroxide | -53.9 | -52.1 |
| CC(=O)NC1CCS1 + ClCl (chlorine) → CC(=O)NC1CC(Cl)S1 + Cl (hydrogen chloride) | chlorination of a saturated carbon | -29.6 | -29.0 |
| O=C(O)CC(O)c1ccccc1 + ClCl (chlorine) → O=C(O)CC(O)c1cccc(Cl)c1 + Cl (hydrogen chloride) | chlorination of the aromatic ring | -29.5 | -28.9 |
| O=C(O)CC(O)c1ccccc1 → CC(O)c1ccccc1 + O=C=O (carbon dioxide) | loss of carbon dioxide | -5.4 | -16.5 |
| O=C(O)CC(O)c1ccccc1 → O=C(O)C=Cc1ccccc1 + O (water) | loss of water | 7.9 | -3.7 |
| O=C(O)CC(O)c1ccccc1 + C (methane) → CC(=O)O (acetic acid) + CC(O)c1ccccc1 | exchange of groups with methane | 3.7 | 0.6 |